Calculated positions (bohr) and forces (hartree/bohr, ±0.00018), a distorted molecule. Atoms in the order of the SMILES, hydrogens last

## CC(=O)/C(O)=C\C(=O)CCC(=O)O

Energy above the relaxed shape: 0.0227 hartree

atom x y z Fx Fy Fz
C1 2.078 4.090 -0.639 0.0187 -0.0504 -0.0072
C2 2.486 3.142 -3.297 -0.0081 0.0155 -0.0087
O3 3.208 4.582 -4.966 0.0018 -0.0045 0.0076
C4 1.756 0.550 -4.280 0.0034 0.0154 0.0287
O5 1.877 0.441 -6.740 0.0028 -0.0051 -0.0304
C6 0.853 -1.397 -2.947 -0.0054 -0.0308 -0.0223
C7 0.671 -1.763 -0.252 0.0074 0.0138 0.0211
O8 2.185 -0.923 1.303 -0.0113 -0.0098 -0.0121
C9 -1.580 -3.305 0.549 0.0313 -0.0363 0.0676
C10 -1.946 -3.100 3.562 -0.0618 -0.0113 -0.0411
C11 -2.752 -0.462 4.227 0.0144 -0.0508 0.0175
O12 -3.123 1.148 2.760 -0.0123 0.0504 -0.0421
O13 -3.016 -0.169 6.694 0.0071 -0.0288 0.0169
H14 0.297 3.411 0.084 -0.0057 0.0009 0.0032
H15 3.569 3.146 0.503 -0.0103 0.0128 -0.0025
H16 2.218 6.056 -0.691 0.0031 0.0299 0.0026
H17 2.550 2.059 -7.318 -0.0013 -0.0002 0.0036
H18 0.199 -3.057 -4.083 0.0043 0.0173 0.0094
H19 -3.242 -2.815 -0.411 -0.0219 0.0058 -0.0149
H20 -1.096 -5.366 0.271 -0.0071 0.0203 -0.0065
H21 -3.582 -4.434 4.223 0.0316 0.0224 -0.0128
H22 -0.322 -3.533 4.580 0.0294 -0.0109 0.0145
H23 -3.466 1.514 6.951 -0.0100 0.0345 0.0079